## Proton affinities, computed (isolated molecules, 298.15 K, from a machine-learned potential, ±0.6 kcal/mol)

### N#CCOC(=O)c1cccc(C(F)(F)F)c1

ion formed	atom	proton affinity (kcal/mol)
N#CCOC(=[OH+])c1cccc(C(F)(F)F)c1	O	187.0

### C=Cc1c(OC)cccc1-c1ccccc1

ion formed	atom	proton affinity (kcal/mol)
C=Cc1c([OH+]C)cccc1-c1ccccc1	O	197.7

### OCNC(=S)Nc1ccc(C(F)(F)F)cc1

ion formed	atom	proton affinity (kcal/mol)
OCNC(=[SH+])Nc1ccc(C(F)(F)F)cc1	S	216.6